# Vibrations, computed (isolated molecules, harmonic)

## CC(=O)CCCCC#N, C7H11NO

Vibrational wavenumbers, cm⁻¹: 79, 105, 112, 126, 135, 198, 246, 304, 354, 377, 445, 470, 552, 593, 750, 802, 811, 882, 905, 941, 979, 1026, 1055, 1102, 1126, 1186, 1209, 1232, 1287, 1304, 1371, 1381, 1394, 1400, 1414, 1459, 1471, 1476, 1486, 1488, 1497, 1769, 2292, 3027, 3043, 3044, 3051, 3066, 3073, 3090, 3101, 3118, 3120, 3163
Zero-point energy: 445.5 kJ/mol
Entropy at 298.15 K (vibrations below 60 cm^-1 counted as 60): 408.5 J/(mol K)
Rotational constants (GHz): 2.010, 1.482, 1.089

## CP(C)[C@H]1CC[C@H]2OCS[C@@H]2C1, C9H17OPS

Vibrational wavenumbers, cm⁻¹: 47, 66, 105, 118, 156, 192, 211, 217, 218, 252, 271, 290, 339, 356, 435, 452, 513, 524, 586, 687, 719, 727, 732, 814, 819, 825, 872, 896, 909, 931, 959, 964, 972, 996, 1039, 1082, 1100, 1112, 1124, 1153, 1158, 1198, 1233, 1245, 1272, 1288, 1309, 1318, 1326, 1330, 1344, 1350, 1362, 1374, 1397, 1412, 1466, 1470, 1477, 1483, 1493, 1496, 1510, 1517, 2968, 2993, 3022, 3024, 3032, 3036, 3042, 3054, 3062, 3086, 3093, 3108, 3110, 3111, 3128, 3130, 3142
Zero-point energy: 656.4 kJ/mol
Entropy at 298.15 K (vibrations below 60 cm^-1 counted as 60): 476.0 J/(mol K)
Rotational constants (GHz): 1.536, 0.387, 0.330

## C[C@H]1C[C@H](Br)[C@]1(Cl)N(C(=O)NCO)[Si](C)(C)C, C10H20BrClN2O2Si

Vibrational wavenumbers, cm⁻¹: 33, 50, 64, 80, 89, 103, 110, 135, 149, 152, 157, 162, 182, 194, 205, 219, 223, 237, 238, 253, 259, 268, 306, 317, 359, 390, 448, 475, 502, 518, 523, 594, 624, 643, 692, 698, 702, 704, 719, 770, 778, 798, 803, 857, 869, 878, 890, 901, 923, 953, 990, 1058, 1065, 1084, 1090, 1114, 1130, 1163, 1189, 1220, 1234, 1252, 1270, 1272, 1288, 1290, 1294, 1300, 1322, 1366, 1410, 1413, 1449, 1458, 1465, 1470, 1471, 1478, 1482, 1486, 1494, 1505, 1516, 1522, 1735, 3029, 3030, 3032, 3045, 3067, 3074, 3076, 3106, 3111, 3113, 3116, 3125, 3127, 3145, 3149, 3149, 3168, 3174, 3618, 3786
Zero-point energy: 788.2 kJ/mol
Entropy at 298.15 K (vibrations below 60 cm^-1 counted as 60): 632.6 J/(mol K)
Rotational constants (GHz): 0.342, 0.270, 0.246

## C[C@H]1C[C@@H](Br)[C@]1(Cl)N(C(=O)NCO)[Si](C)(C)C, C10H20BrClN2O2Si

Vibrational wavenumbers, cm⁻¹: 23, 39, 56, 59, 70, 95, 107, 135, 140, 144, 155, 160, 162, 184, 193, 204, 224, 241, 254, 265, 274, 292, 302, 318, 374, 380, 408, 460, 475, 514, 544, 588, 606, 646, 691, 700, 708, 719, 761, 771, 789, 796, 817, 863, 869, 879, 886, 926, 929, 949, 1007, 1033, 1070, 1089, 1090, 1106, 1116, 1148, 1198, 1205, 1240, 1257, 1276, 1284, 1290, 1294, 1302, 1313, 1331, 1363, 1411, 1418, 1449, 1454, 1462, 1463, 1465, 1473, 1480, 1481, 1500, 1505, 1507, 1548, 1709, 3028, 3030, 3032, 3042, 3071, 3080, 3104, 3108, 3108, 3112, 3123, 3124, 3132, 3138, 3144, 3149, 3149, 3175, 3582, 3785
Zero-point energy: 787.7 kJ/mol
Entropy at 298.15 K (vibrations below 60 cm^-1 counted as 60): 641.0 J/(mol K)
Rotational constants (GHz): 0.392, 0.261, 0.192

## C[C@H]1C[C@@H](Br)[C@@]1(Cl)N(C(=O)NCO)[Si](C)(C)C, C10H20BrClN2O2Si

Vibrational wavenumbers, cm⁻¹: 44, 61, 64, 76, 88, 110, 122, 130, 136, 143, 159, 169, 181, 189, 193, 198, 209, 222, 231, 257, 264, 285, 297, 318, 354, 387, 400, 446, 495, 513, 557, 587, 608, 642, 694, 697, 699, 706, 746, 774, 787, 795, 818, 858, 861, 872, 880, 895, 925, 944, 989, 1056, 1067, 1086, 1092, 1101, 1108, 1147, 1198, 1221, 1238, 1264, 1281, 1284, 1287, 1289, 1296, 1321, 1325, 1354, 1411, 1416, 1448, 1453, 1463, 1465, 1468, 1474, 1480, 1486, 1500, 1506, 1512, 1544, 1718, 3029, 3031, 3034, 3051, 3071, 3089, 3104, 3108, 3113, 3119, 3127, 3138, 3143, 3144, 3146, 3151, 3153, 3170, 3579, 3786
Zero-point energy: 787.9 kJ/mol
Entropy at 298.15 K (vibrations below 60 cm^-1 counted as 60): 635.9 J/(mol K)
Rotational constants (GHz): 0.421, 0.258, 0.219

## CC(=O)N[C@H]1CCC[C@@H]2CCCC[C@H]21, C12H21NO

Vibrational wavenumbers, cm⁻¹: 31, 52, 61, 75, 129, 156, 215, 240, 271, 304, 331, 345, 371, 413, 423, 443, 463, 484, 535, 572, 610, 628, 678, 778, 836, 840, 861, 877, 891, 902, 918, 959, 978, 1002, 1011, 1027, 1045, 1058, 1071, 1074, 1077, 1092, 1118, 1131, 1166, 1185, 1195, 1212, 1261, 1266, 1274, 1279, 1297, 1312, 1330, 1339, 1349, 1370, 1372, 1376, 1381, 1384, 1390, 1393, 1404, 1405, 1416, 1477, 1483, 1488, 1490, 1494, 1495, 1497, 1506, 1507, 1550, 1746, 2966, 2982, 3005, 3008, 3014, 3016, 3020, 3026, 3033, 3053, 3058, 3065, 3074, 3075, 3075, 3081, 3086, 3091, 3130, 3158, 3653
Zero-point energy: 838.2 kJ/mol
Entropy at 298.15 K (vibrations below 60 cm^-1 counted as 60): 485.8 J/(mol K)
Rotational constants (GHz): 0.912, 0.538, 0.402